# Electron affinities of radicals (computed, isolated molecules, 298.15 K, ±2 kJ/mol)

radical,anion,electron affinity (kJ/mol)
CS(=O)(=O)C1CCC([NH])C1,CS(=O)(=O)C1CCC([NH-])C1,156.9
CS(=O)(=O)[C]1CCC(N)C1,CS(=O)(=O)[C-]1CCC(N)C1,168.1
[CH2]S(=O)(=O)C1CCC(N)C1,[CH2-]S(=O)(=O)C1CCC(N)C1,225.2